One bond to hydrogen stretched or pressed: calculated positions (Å) and forces (eV/Å, ±0.009); atoms in the order of the SMILES, hydrogens last

molecule,bond,relaxed length (Å),length (Å),"force on H, away from its neighbour (eV/Å)",energy above the relaxed shape (eV)
N#CC[SiH2]Cc1ccc(C#N)cc1,Si4–H16,1.475,1.297,4.901,0.379
CN(C)C[C@H](Cl)OC(F)(F)F,C3–H16,1.088,1.001,3.758,0.150

**N#CC[SiH2]Cc1ccc(C#N)cc1**

atom x y z Fx Fy Fz
N1 0.471 3.719 -0.015 0.008 0.021 -0.021
C2 -0.105 3.001 0.686 -0.033 -0.040 0.036
C3 -0.862 2.051 1.486 0.052 -0.015 -0.018
Si4 -2.209 1.229 0.440 3.332 -3.207 1.013
C5 -1.430 0.546 -1.124 0.062 -0.049 0.039
C6 -0.270 -0.351 -0.798 -0.035 0.046 -0.043
C7 1.040 0.132 -0.846 0.012 -0.039 0.010
C8 2.110 -0.681 -0.499 -0.011 0.024 -0.004
C9 1.880 -1.997 -0.096 -0.008 -0.011 0.010
C10 2.981 -2.841 0.267 -0.055 0.047 -0.021
N11 3.868 -3.524 0.563 0.055 -0.044 0.017
C12 0.575 -2.492 -0.044 0.018 -0.007 0.002
C13 -0.485 -1.670 -0.390 0.003 -0.030 0.005
H14 -0.182 1.287 1.864 0.016 0.007 0.013
H15 -1.307 2.560 2.340 0.002 0.004 0.013
H16 -3.119 2.110 0.160 -3.441 3.324 -1.061
H17 -2.788 0.139 1.247 0.018 -0.046 0.024
H18 -2.195 0.005 -1.683 -0.002 -0.010 -0.006
H19 -1.104 1.385 -1.741 0.002 0.008 -0.002
H20 1.223 1.152 -1.157 0.004 0.012 -0.002
H21 3.121 -0.302 -0.542 0.001 -0.007 0.002
H22 0.402 -3.513 0.266 0.005 0.009 -0.004
H23 -1.494 -2.059 -0.349 -0.006 0.005 -0.001

**CN(C)C[C@H](Cl)OC(F)(F)F**

atom x y z Fx Fy Fz
C1 -0.700 -0.927 -2.130 0.011 -0.007 0.022
N2 -0.109 -0.653 -0.831 -0.063 0.065 0.055
C3 0.407 -1.877 -0.244 -2.406 1.370 2.205
C4 -1.071 -0.010 0.040 -0.031 -0.016 -0.027
C5 -0.381 0.747 1.154 0.027 0.031 0.010
Cl6 -1.606 1.324 2.317 0.005 -0.006 -0.012
O7 0.295 1.845 0.582 -0.021 -0.021 0.012
C8 1.476 2.167 1.143 -0.034 0.011 -0.002
F9 1.957 3.210 0.499 0.011 0.006 -0.003
F10 1.364 2.473 2.435 0.008 0.004 0.007
F11 2.360 1.170 1.060 0.019 -0.016 -0.003
H12 -1.028 0.004 -2.587 0.001 -0.002 -0.005
H13 -1.560 -1.610 -2.065 -0.003 -0.002 0.000
H14 0.049 -1.382 -2.775 0.006 -0.004 -0.015
H15 -0.386 -2.619 -0.061 -0.035 0.044 0.044
H16 1.083 -2.281 -0.862 2.533 -1.501 -2.335
H17 0.907 -1.670 0.700 -0.045 0.024 0.050
H18 -1.647 0.718 -0.531 0.001 0.004 0.006
H19 -1.778 -0.721 0.491 0.019 0.015 -0.010
H20 0.309 0.129 1.719 -0.001 0.001 0.002